# Enthalpies of isomers of C6H9ClOS (computed, gas phase, 298.15 K, machine-learned potential, ±0.19 kcal/mol)

isomer	ΔH relative to the lowest isomer listed (kcal/mol)
O=C1CC[C@H](Cl)C[C@H]1S	0.0
O=C1CC[C@H](Cl)C[C@@H]1S	0.9